**Tautomers, computed (isolated molecules, 298.15 K, machine-learned potential, ±3 kJ/mol)**

tautomer A,tautomer B,ΔH (A to B) (kJ/mol),ΔG (A to B) (kJ/mol),B at equilibrium (%)
CC(=O)N=CCC=Cc1ccncc1,CC(=O)NC=CC=Cc1ccncc1,-55.6,-56.1,>99
C=C(O)N=CC=CCc1ccncc1,CC(=O)NC=CC=Cc1ccncc1,-105.3,-109.4,>99
C=C(O)N=CC=CC=C1C=CNC=C1,CC(=O)NC=CC=Cc1ccncc1,-149.8,-153.5,>99
C=C(O)NC=CC=Cc1ccncc1,CC(=O)NC=CC=Cc1ccncc1,-98.3,-100.5,>99